Binding of pairs of molecules (calculated, gas phase, best geometry found, against the relaxed molecules far apart, ±0.004 eV)

pair: energy gained on contact (eV), closest contact
NC(=O)[C@@H]1C=N1 with Clc1ccccc1: 0.259, H···C 2.80 Å